Conformers, computed (gas phase, atoms numbered as in the SMILES, hydrogens last, ±0.1 kcal/mol):

C[C@@H]1CC[C@]2(Cl)C[C@@](F)(OCNN)[C@H](C)S[C@@H]2C1

| conformer | shape | ΔE (kcal/mol) |
| --- | --- | --- |
| 1 | C7-C8-O10-C11 -57°; C8-O10-C11-N12 102°; O10-C11-N12-N13 53°; C11-N12-N13-H32 86°; C1 on C2 axial; Cl6 on C5 axial; C7 on C5 equatorial; S16 on C17 axial; C4 on C5 axial; Cl6 on C5 equatorial; F9 on C8 axial; O10 on C8 equatorial; C15 on C14 equatorial; C18 on C17 equatorial | 0.00 |
| 2 | C7-C8-O10-C11 -56°; C8-O10-C11-N12 -158°; O10-C11-N12-N13 66°; C11-N12-N13-H32 -80°; C1 on C2 axial; Cl6 on C5 axial; C7 on C5 equatorial; S16 on C17 axial; C4 on C5 axial; Cl6 on C5 equatorial; F9 on C8 axial; O10 on C8 equatorial; C15 on C14 equatorial; C18 on C17 equatorial | 0.34 |
| 3 | C7-C8-O10-C11 -78°; C8-O10-C11-N12 -97°; O10-C11-N12-N13 -85°; C11-N12-N13-H32 -97°; C1 on C2 axial; Cl6 on C5 axial; C7 on C5 equatorial; S16 on C17 axial; C4 on C5 axial; Cl6 on C5 equatorial; F9 on C8 axial; O10 on C8 equatorial; C15 on C14 equatorial; C18 on C17 equatorial | 5.39 |
| 4 | C7-C8-O10-C11 -178°; C8-O10-C11-N12 -176°; O10-C11-N12-N13 56°; C11-N12-N13-H32 -34° | 5.73 |
| 5 | C7-C8-O10-C11 -67°; C8-O10-C11-N12 -102°; O10-C11-N12-N13 -75°; C11-N12-N13-H32 -32° | 6.27 |

C[C@@H]1CC[C@@]2(N)CCCC[C@H]2[C@@H]1[C@H](C)[C@]12CC[C@@H]1CCCS2

| conformer | shape | ΔE (kcal/mol) |
| --- | --- | --- |
| 1 | C4-C5-N6-H31 -58°; C11-C12-C13-C14 -66°; C12-C13-C15-C16 -63° | 0.00 |
| 2 | C4-C5-N6-H31 67°; C11-C12-C13-C14 -67°; C12-C13-C15-C16 50° | 0.59 |
| 3 | C4-C5-N6-H31 -36°; C11-C12-C13-C14 -163°; C12-C13-C15-C16 -109°; C1 on C2 equatorial; N6 on C5 axial; C7 on C5 equatorial; C10 on C11 axial; C13 on C12 axial; C4 on C5 axial; N6 on C5 equatorial; C12 on C11 equatorial; C13 on C15 axial; C16 on C15 equatorial; C17 on C18 equatorial | 1.12 |
| 4 | C4-C5-N6-H31 -175°; C11-C12-C13-C14 -53°; C12-C13-C15-C16 -47° | 1.31 |
| 5 | C4-C5-N6-H31 -42°; C11-C12-C13-C14 -141°; C12-C13-C15-C16 34°; C1 on C2 equatorial; N6 on C5 axial; C7 on C5 equatorial; C10 on C11 axial; C13 on C12 axial; C4 on C5 axial; N6 on C5 equatorial; C12 on C11 equatorial; C13 on C15 axial; C16 on C15 equatorial; C17 on C18 equatorial | 1.40 |

C[C@@H]1CC[C@]2(N)CCCC[C@@H]2[C@@H]1[C@@H](C)[C@@]12CC[C@H]1CCCS2

| conformer | shape | ΔE (kcal/mol) |
| --- | --- | --- |
| 1 | C4-C5-N6-H31 -62°; C11-C12-C13-C14 44°; C12-C13-C15-C16 87° | 0.00 |
| 2 | C4-C5-N6-H31 180°; C11-C12-C13-C14 38°; C12-C13-C15-C16 -55°; C1 on C2 axial; N6 on C5 axial; C7 on C5 equatorial; C10 on C11 axial; C13 on C12 equatorial; C4 on C5 axial; N6 on C5 equatorial; C12 on C11 equatorial; C13 on C15 axial; C16 on C15 equatorial; C17 on C18 equatorial | 0.20 |
| 3 | C4-C5-N6-H31 -51°; C11-C12-C13-C14 -41°; C12-C13-C15-C16 -64°; C1 on C2 axial; N6 on C5 axial; C7 on C5 equatorial; C10 on C11 axial; C13 on C12 equatorial; C4 on C5 axial; N6 on C5 equatorial; C12 on C11 equatorial; C13 on C15 axial; C16 on C15 equatorial; C17 on C18 equatorial | 0.36 |
| 4 | C4-C5-N6-H31 40°; C11-C12-C13-C14 -28°; C12-C13-C15-C16 65°; C1 on C2 axial; N6 on C5 axial; C7 on C5 equatorial; C10 on C11 axial; C13 on C12 equatorial; C4 on C5 axial; N6 on C5 equatorial; C12 on C11 equatorial; C13 on C15 axial; C16 on C15 equatorial; C17 on C18 equatorial | 3.43 |
| 5 | C4-C5-N6-H31 44°; C11-C12-C13-C14 -49°; C12-C13-C15-C16 165°; C1 on C2 axial; N6 on C5 axial; C7 on C5 equatorial; C10 on C11 axial; C13 on C12 equatorial; C4 on C5 axial; N6 on C5 equatorial; C12 on C11 equatorial; C13 on C15 axial; C16 on C15 equatorial; C17 on C18 equatorial | 7.24 |